Proton affinities, calculated (isolated molecules, 298.15 K, machine-learned potential, ±2 kJ/mol)

**Nc1cc(Cl)[nH]n1**

| ion formed | atom | proton affinity (kJ/mol) |
| --- | --- | --- |
| Nc1cc(Cl)[nH][nH+]1 | N | 907.2 |
| [NH3+]c1cc(Cl)[nH]n1 | N | 865.4 |

**Nc1cc(Cl)n[nH]1**

| ion formed | atom | proton affinity (kJ/mol) |
| --- | --- | --- |
| Nc1cc(Cl)[nH+][nH]1 | N | 911.8 |
| [NH3+]c1cc(Cl)n[nH]1 | N | 805.1 |

**Nc1cc(O)[nH]n1**

| ion formed | atom | proton affinity (kJ/mol) |
| --- | --- | --- |
| Nc1cc(O)[nH][nH+]1 | N | 940.7 |
| [NH3+]c1cc(O)[nH]n1 | N | 884.0 |
| Nc1cc([OH2+])[nH]n1 | O | 692.6 |

**Nc1ccc(-c2cc(C=O)n[nH]2)cc1**

| ion formed | atom | proton affinity (kJ/mol) |
| --- | --- | --- |
| Nc1ccc(-c2cc(C=O)[nH+][nH]2)cc1 | N | 916.0 |
| Nc1ccc(-c2cc(C=[OH+])n[nH]2)cc1 | O | 874.8 |
| [NH3+]c1ccc(-c2cc(C=O)n[nH]2)cc1 | N | 854.2 |

**Nc1ccc(-c2cc(CCl)[nH]n2)cc1**

| ion formed | atom | proton affinity (kJ/mol) |
| --- | --- | --- |
| Nc1ccc(-c2cc(CCl)[nH][nH+]2)cc1 | N | 945.8 |
| [NH3+]c1ccc(-c2cc(CCl)[nH]n2)cc1 | N | 893.5 |

**Nc1ccc(-c2cc(OC(F)(F)F)n[nH]2)cc1**

| ion formed | atom | proton affinity (kJ/mol) |
| --- | --- | --- |
| Nc1ccc(-c2cc(OC(F)(F)F)[nH+][nH]2)cc1 | N | 917.3 |
| [NH3+]c1ccc(-c2cc(OC(F)(F)F)n[nH]2)cc1 | N | 854.2 |
| Nc1ccc(-c2cc([OH+]C(F)(F)F)n[nH]2)cc1 | O | 716.3 |

**Nc1ccc(-c2ccn[nH]2)cc1**

| ion formed | atom | proton affinity (kJ/mol) |
| --- | --- | --- |
| Nc1ccc(-c2cc[nH+][nH]2)cc1 | N | 943.3 |
| [NH3+]c1ccc(-c2ccn[nH]2)cc1 | N | 867.8 |

**O=C(O)Cc1cc(-c2ccc(F)cc2)[nH]n1**

| ion formed | atom | proton affinity (kJ/mol) |
| --- | --- | --- |
| O=C(O)Cc1cc(-c2ccc(F)cc2)[nH][nH+]1 | N | 944.2 |

**O=C(O)Cc1cc(CCO)[nH]n1**

| ion formed | atom | proton affinity (kJ/mol) |
| --- | --- | --- |
| O=C(O)Cc1cc(CCO)[nH][nH+]1 | N | 968.0 |
| O=C(O)Cc1cc(CC[OH2+])[nH]n1 | O | 833.3 |

**O=C(O)Cc1cc(F)n[nH]1**

| ion formed | atom | proton affinity (kJ/mol) |
| --- | --- | --- |
| O=C(O)Cc1cc(F)[nH+][nH]1 | N | 893.3 |
| OC(=[OH+])Cc1cc(F)n[nH]1 | O | 779.8 |

**O=C(O)Cc1cc(OC(F)(F)F)[nH]n1**

| ion formed | atom | proton affinity (kJ/mol) |
| --- | --- | --- |
| O=C(O)Cc1cc(OC(F)(F)F)[nH][nH+]1 | N | 912.6 |
| O=C(O)Cc1cc([OH+]C(F)(F)F)[nH]n1 | O | 645.6 |

**O=C(O)Cc1cc[nH]n1**

| ion formed | atom | proton affinity (kJ/mol) |
| --- | --- | --- |
| O=C(O)Cc1cc[nH][nH+]1 | N | 930.4 |